Computed positions (nm), displacements from the relaxed shape (nm), forces (kJ/mol/nm, ±9) and work on the way back, half of force times distance (kJ/mol), a distorted molecule. Atoms in the order of the SMILES, hydrogens last

COCC[C@@](O)(C#N)c1ccccc1

atom x y z dx dy dz Fx Fy Fz work
C1 0.2030 0.3068 -0.1882 -0.0081 -0.0092 0.0063 2716 2661 -91 23.5
O2 0.1619 0.2118 -0.0943 0.0001 -0.0149 0.0023 -395 1035 -86 7.8
C3 0.1798 0.0662 -0.1386 -0.0018 -0.0251 -0.0047 1376 5751 2284 78.8
C4 0.1119 -0.0024 -0.0349 -0.0020 -0.0041 -0.0027 392 -2447 -2418 -7.9
C5 -0.0290 0.0245 -0.0279 0.0082 -0.0028 -0.0112 -3831 1621 2984 34.7
O6 -0.0593 0.1647 0.0389 0.0023 0.0111 -0.0013 -9763 -10903 5254 75.2
C7 -0.1045 0.0159 -0.1525 -0.0048 -0.0049 -0.0009 -3085 527 -8009 -9.7
N8 -0.1575 0.0155 -0.2672 -0.0149 -0.0010 -0.0081 3360 -86 7478 55.3
C9 -0.0914 -0.0738 0.0681 0.0068 0.0056 -0.0046 -2342 -3988 4549 29.6
C10 -0.1142 -0.2217 0.0314 0.0087 -0.0145 0.0084 1931 8496 -6283 79.6
C11 -0.1804 -0.3093 0.0977 -0.0087 -0.0027 -0.0090 -87 1879 4160 20.9
C12 -0.2032 -0.2869 0.2277 -0.0066 -0.0081 -0.0130 -895 1489 5719 40.3
C13 -0.1818 -0.1601 0.2857 -0.0090 -0.0090 -0.0044 707 2402 -43 13.9
C14 -0.1334 -0.0473 0.2161 -0.0100 0.0041 0.0095 1268 -4136 -6532 45.8
H15 0.3248 0.3062 -0.2222 0.0066 0.0053 -0.0126 -2643 -130 1544 18.8
H16 0.1766 0.4210 -0.1537 -0.0169 0.0042 0.0045 684 -2972 -486 13.1
H17 0.1622 0.2953 -0.2857 0.0031 -0.0064 0.0039 -1025 -339 -722 1.9
H18 0.1451 0.0789 -0.2315 0.0054 0.0046 0.0022 -1347 -1124 -3550 10.1
H19 0.2815 0.0807 -0.1275 -0.0073 0.0114 0.0103 2431 -1760 -446 21.2
H20 0.1296 -0.1043 -0.0664 0.0001 -0.0022 -0.0048 -430 -908 531 0.3
H21 0.1550 0.0120 0.0559 -0.0029 -0.0038 -0.0107 1202 428 2518 16.0
H22 -0.0029 0.2073 0.0020 -0.0044 -0.0072 0.0029 10557 8583 -6752 63.9
H23 -0.1179 -0.2228 -0.0824 -0.0124 0.0061 -0.0007 729 -833 1220 7.5
H24 -0.1977 -0.3994 0.0764 -0.0065 0.0059 0.0092 -1291 -6590 -2901 28.6
H25 -0.2345 -0.3600 0.3081 0.0005 -0.0040 0.0022 89 339 -1610 2.4
H26 -0.1937 -0.1209 0.3879 -0.0010 0.0078 -0.0061 -486 -1588 42 6.1
H27 -0.1033 0.0445 0.2455 0.0023 -0.0037 0.0015 178 2591 1645 3.4

Sum of the work: 681.0 kJ/mol. Energy above the relaxed shape: 698.5 kJ/mol